# Conformers (computed, isolated molecules, atoms numbered as in the SMILES, hydrogens last, machine-learned potential, ±0.004 eV)

## NC[C@H]1NCC[C@@H]1/C=N/O

conformer: shape, energy above the lowest (eV)
- 1: H11-N1-C2-C3 -165°; N1-C2-C3-N4 67°; C6-C7-C8-N9 128°; C8-N9-O10-H23 179°, 0.000
- 2: H11-N1-C2-C3 41°; N1-C2-C3-N4 -56°; C6-C7-C8-N9 129°; C8-N9-O10-H23 179°, 0.004
- 3: H11-N1-C2-C3 -174°; N1-C2-C3-N4 68°; C6-C7-C8-N9 128°; C8-N9-O10-H23 -180°, 0.014
- 4: H11-N1-C2-C3 -168°; N1-C2-C3-N4 67°; C6-C7-C8-N9 -121°; C8-N9-O10-H23 -180°, 0.036
- 5: H11-N1-C2-C3 -63°; N1-C2-C3-N4 177°; C6-C7-C8-N9 129°; C8-N9-O10-H23 179°, 0.042

## NC[C@H]1NCC[C@@H]2[C@H]1CCC[C@@H]2C(F)(F)F

- 1: H17-N1-C2-C3 73°; N1-C2-C3-N4 64°; C11-C12-C13-F14 -174°; C2 on C3 equatorial; C12 on C7 equatorial; C9 on C8 axial; C6 on C7 axial; C3 on C8 equatorial; C13 on C12 equatorial, 0.000
- 2: H17-N1-C2-C3 176°; N1-C2-C3-N4 -179°; C11-C12-C13-F14 -174°; C2 on C3 equatorial; C12 on C7 equatorial; C9 on C8 axial; C6 on C7 axial; C3 on C8 equatorial; C13 on C12 equatorial, 0.069
- 3: H17-N1-C2-C3 48°; N1-C2-C3-N4 65°; C11-C12-C13-F14 -173°; C2 on C3 equatorial; C12 on C7 equatorial; C9 on C8 axial; C6 on C7 axial; C3 on C8 equatorial; C13 on C12 equatorial, 0.081
- 4: H17-N1-C2-C3 -55°; N1-C2-C3-N4 179°; C11-C12-C13-F14 66°; C2 on C3 equatorial; C12 on C7 equatorial; C9 on C8 axial; C6 on C7 axial; C3 on C8 equatorial; C13 on C12 equatorial, 0.082

## NC[C@H]1NCC[C@H]2SC[C@H](C(=O)O)[C@H]12

- 1: H15-N1-C2-C3 -87°; N1-C2-C3-N4 154°; C9-C10-C11-O12 -19°; C10-C11-O13-H29 3°; C2 on C3 equatorial; S8 on C7 equatorial; C10 on C14 equatorial; hydrogen bond O13-H···N1 1.76 Å, 0.000
- 2: H15-N1-C2-C3 79°; N1-C2-C3-N4 62°; C9-C10-C11-O12 -33°; C10-C11-O13-H29 179°; C2 on C3 equatorial; S8 on C7 equatorial; C10 on C14 equatorial, 0.013
- 3: H15-N1-C2-C3 -63°; N1-C2-C3-N4 170°; C9-C10-C11-O12 -116°; C10-C11-O13-H29 -180°; C2 on C3 equatorial; S8 on C7 equatorial; C10 on C14 equatorial, 0.034
- 4: H15-N1-C2-C3 -91°; N1-C2-C3-N4 52°; C9-C10-C11-O12 -35°; C10-C11-O13-H29 178°; C2 on C3 equatorial; S8 on C7 equatorial; C10 on C14 equatorial, 0.046
- 5: H15-N1-C2-C3 155°; N1-C2-C3-N4 -62°; C9-C10-C11-O12 -34°; C10-C11-O13-H29 178°; C2 on C3 equatorial; S8 on C7 equatorial; C10 on C14 equatorial, 0.060

## NC[C@H]1NCC[C@H]2SC[C@H](C(=O)O)[C@@H]12

- 1: H15-N1-C2-C3 76°; N1-C2-C3-N4 62°; C9-C10-C11-O12 -83°; C10-C11-O13-H29 -176°; C2 on C3 equatorial; S8 on C7 equatorial; C10 on C14 axial, 0.000
- 2: H15-N1-C2-C3 43°; N1-C2-C3-N4 -53°; C9-C10-C11-O12 -24°; C10-C11-O13-H29 0°; C2 on C3 equatorial; S8 on C7 equatorial; C10 on C14 axial; hydrogen bond O13-H···N1 1.71 Å, 0.018
- 3: H15-N1-C2-C3 -160°; N1-C2-C3-N4 172°; C9-C10-C11-O12 -83°; C10-C11-O13-H29 -176°; C2 on C3 equatorial; S8 on C7 equatorial; C10 on C14 axial; hydrogen bond N1-H···O12 2.14 Å, 0.029
- 4: H15-N1-C2-C3 -165°; N1-C2-C3-N4 63°; C9-C10-C11-O12 106°; C10-C11-O13-H29 177°; C2 on C3 equatorial; S8 on C7 equatorial; C10 on C14 axial, 0.036
- 5: H15-N1-C2-C3 52°; N1-C2-C3-N4 65°; C9-C10-C11-O12 -80°; C10-C11-O13-H29 -177°; C2 on C3 equatorial; S8 on C7 equatorial; C10 on C14 axial, 0.096

## NC[C@H]1NCC[C@H]2SC[C@@H](C(=O)O)[C@@H]12

- 1: H15-N1-C2-C3 78°; N1-C2-C3-N4 61°; C9-C10-C11-O12 -35°; C10-C11-O13-H29 -16°; C2 on C3 equatorial; S8 on C7 equatorial; C10 on C14 axial; hydrogen bond O13-H···N4 1.65 Å, 0.000
- 2: H15-N1-C2-C3 -74°; N1-C2-C3-N4 62°; C9-C10-C11-O12 -34°; C10-C11-O13-H29 -16°; C2 on C3 equatorial; S8 on C7 equatorial; C10 on C14 axial; hydrogen bond O13-H···N4 1.68 Å, 0.127
- 3: H15-N1-C2-C3 74°; N1-C2-C3-N4 62°; C9-C10-C11-O12 31°; C10-C11-O13-H29 -178°; C2 on C3 equatorial; S8 on C7 equatorial; C10 on C14 axial, 0.141
- 4: H15-N1-C2-C3 -55°; N1-C2-C3-N4 175°; C9-C10-C11-O12 -35°; C10-C11-O13-H29 -15°; C2 on C3 equatorial; S8 on C7 equatorial; C10 on C14 axial; hydrogen bond O13-H···N4 1.67 Å, 0.141
- 5: H15-N1-C2-C3 172°; N1-C2-C3-N4 179°; C9-C10-C11-O12 -155°; C10-C11-O13-H29 10°; C2 on C3 equatorial; S8 on C7 equatorial; C10 on C14 axial, 0.198

## NC[C@H]1NCC[C@@H]2SC[C@H](C(=O)O)[C@@H]12

- 1: H15-N1-C2-C3 165°; N1-C2-C3-N4 148°; C9-C10-C11-O12 -24°; C10-C11-O13-H29 5°; C2 on C3 axial; S8 on C7 equatorial; C10 on C14 equatorial; hydrogen bond O13-H···N1 1.77 Å, 0.000
- 2: H15-N1-C2-C3 75°; N1-C2-C3-N4 59°; C9-C10-C11-O12 138°; C10-C11-O13-H29 -177°; C2 on C3 axial; S8 on C7 equatorial; C10 on C14 equatorial, 0.081
- 3: H15-N1-C2-C3 -170°; N1-C2-C3-N4 61°; C9-C10-C11-O12 -90°; C10-C11-O13-H29 -178°; C2 on C3 axial; S8 on C7 equatorial; C10 on C14 equatorial, 0.083
- 4: H15-N1-C2-C3 176°; N1-C2-C3-N4 160°; C9-C10-C11-O12 -105°; C10-C11-O13-H29 -178°; C2 on C3 axial; S8 on C7 equatorial; C10 on C14 equatorial, 0.083
- 5: H15-N1-C2-C3 -45°; N1-C2-C3-N4 58°; C9-C10-C11-O12 -41°; C10-C11-O13-H29 178°; C2 on C3 axial; S8 on C7 equatorial; C10 on C14 equatorial, 0.086